**Reaction energies (computed, gas phase, 298.15 K, ±0.03 eV)**

reaction: type | ΔH (eV) | ΔG (eV) | log10 K
- CN(C)C1COC(C(C)(C)C)C1 + chlorine (ClCl) = CN(C)C1COC(C(C)(C)C)C1Cl + hydrogen chloride (Cl): chlorination of a saturated carbon | -1.278 | -1.238 | 20.9
- CN(C)C1COC(C(C)(C)C)C1 + methane (C) = isobutane (CC(C)C) + CC1CC(N(C)C)CO1: exchange of groups with methane | 0.207 | 0.113 | -1.9
- CN(C)C1COC(C(C)(C)C)C1 + chlorine (ClCl) = CN(C)C1COC(Cl)(C(C)(C)C)C1 + hydrogen chloride (Cl): chlorination of a saturated carbon | -1.532 | -1.502 | 25.4
- C=CC1CC(C)OC1=O + water (O) = CC1CC(C(C)O)C(=O)O1: addition of water to the C=C bond | -0.664 | -0.153 | 2.6
- C=CC1CC(C)OC1=O + hydrogen chloride (Cl) = CC1CC(C(C)Cl)C(=O)O1: addition of hydrogen chloride to the C=C bond | -0.772 | -0.309 | 5.2
- C=CC1CC(C)OC1=O + hydrogen bromide (Br) = CC1CC(CCBr)C(=O)O1: addition of hydrogen bromide to the C=C bond | -0.795 | -0.324 | 5.5
- C=CC1CC(C)OC1=O + 1,3-butadiene (C=CC=C) = CC1CC(C2CC=CCC2)C(=O)O1: Diels-Alder reaction with 1,3-butadiene | -1.742 | -1.101 | 18.6
- C=CC1CC(C)OC1=O + hydrogen ([H][H]) = CCC1CC(C)OC1=O: hydrogenation of the C=C bond | -1.355 | -0.986 | 16.7
- C=CC1CC(C)OC1=O + hydrogen bromide (Br) = CC1CC(C(C)Br)C(=O)O1: addition of hydrogen bromide to the C=C bond | -0.855 | -0.387 | 6.5
- C=CC1CC(C)OC1=O + hydrogen chloride (Cl) = CC1CC(CCCl)C(=O)O1: addition of hydrogen chloride to the C=C bond | -0.698 | -0.236 | 4.0
- C=CC1CC(C)OC1=O + water (O) = CC1CC(CCO)C(=O)O1: addition of water to the C=C bond | -0.432 | 0.072 | -1.2